Computed conformers (isolated molecules, atoms numbered as in the SMILES, hydrogens last, ±0.4 kJ/mol)

**C1CC[C@@H]2[C@@H](CC[C@H]3CNC[C@@H]32)CSC1**

conformer: shape | ΔE (kJ/mol)
1: C3 on C4 axial; C13 on C5 equatorial; C9 on C8 equatorial; C11 on C12 equatorial | 0.0
2: C3 on C4 axial; C13 on C5 equatorial; C9 on C8 equatorial; C11 on C12 equatorial | 4.2
3: C3 on C4 axial; C13 on C5 equatorial; C9 on C8 equatorial; C11 on C12 equatorial | 6.4
4: C3 on C4 axial; C13 on C5 equatorial; C9 on C8 equatorial; C11 on C12 equatorial | 10.5

**C=C(CO/C=C\NC(C)=O)c1ccncc1**

1: C1-C2-C3-O4 134°; C2-C3-O4-C5 -62°; C3-O4-C5-C6 132°; C5-C6-N7-C8 -174°; C6-N7-C8-C9 176° | 0.0
2: C1-C2-C3-O4 132°; C2-C3-O4-C5 -64°; C3-O4-C5-C6 131°; C5-C6-N7-C8 -175°; C6-N7-C8-C9 180° | 0.7
3: C1-C2-C3-O4 -128°; C2-C3-O4-C5 -158°; C3-O4-C5-C6 135°; C5-C6-N7-C8 -176°; C6-N7-C8-C9 177° | 7.5
4: C1-C2-C3-O4 103°; C2-C3-O4-C5 170°; C3-O4-C5-C6 168°; C5-C6-N7-C8 180°; C6-N7-C8-C9 -179° | 12.4

**N#CCCOC(=S)CCC#N**

1: C2-C3-C4-O5 64°; C3-C4-O5-C6 172°; C4-O5-C6-S7 5°; O5-C6-C8-C9 93°; C6-C8-C9-C10 -56° | 0.0
2: C2-C3-C4-O5 62°; C3-C4-O5-C6 172°; C4-O5-C6-S7 3°; O5-C6-C8-C9 25°; C6-C8-C9-C10 56° | 1.7
3: C2-C3-C4-O5 -179°; C3-C4-O5-C6 -168°; C4-O5-C6-S7 -6°; O5-C6-C8-C9 -88°; C6-C8-C9-C10 58° | 1.8
4: C2-C3-C4-O5 61°; C3-C4-O5-C6 175°; C4-O5-C6-S7 2°; O5-C6-C8-C9 33°; C6-C8-C9-C10 55° | 1.9
5: C2-C3-C4-O5 -60°; C3-C4-O5-C6 175°; C4-O5-C6-S7 3°; O5-C6-C8-C9 72°; C6-C8-C9-C10 -178° | 2.9

**CN[C@@]1(CCc2ccccc2)CCSCN1[Si](C)(C)C**

1: C1-N2-C3-C4 53°; N2-C3-C4-C5 55°; C3-C4-C5-C6 -178°; C4-C5-C6-C7 -86°; C15-N16-Si17-C18 140°; N2 on C3 axial; C4 on C3 equatorial; Si17 on N16 axial | 0.0
2: C1-N2-C3-C4 50°; N2-C3-C4-C5 58°; C3-C4-C5-C6 -168°; C4-C5-C6-C7 -33°; C15-N16-Si17-C18 139°; N2 on C3 axial; C4 on C3 equatorial; Si17 on N16 axial | 5.0
3: C1-N2-C3-C4 54°; N2-C3-C4-C5 50°; C3-C4-C5-C6 74°; C4-C5-C6-C7 56°; C15-N16-Si17-C18 23°; N2 on C3 axial; C4 on C3 equatorial; Si17 on N16 axial | 5.3
4: C1-N2-C3-C4 -59°; N2-C3-C4-C5 -44°; C3-C4-C5-C6 -180°; C4-C5-C6-C7 120°; C15-N16-Si17-C18 139°; N2 on C3 axial; C4 on C3 equatorial; Si17 on N16 axial | 5.5
5: C1-N2-C3-C4 -63°; N2-C3-C4-C5 -64°; C3-C4-C5-C6 73°; C4-C5-C6-C7 65°; C15-N16-Si17-C18 -154°; N2 on C3 axial; C4 on C3 equatorial; Si17 on N16 axial | 16.5

**C#CC/C(CC(=C)C)=N/C**

1: C2-C3-C4-C5 60°; C3-C4-C5-C6 88°; C4-C5-C6-C7 9° | 0.0
2: C2-C3-C4-C5 51°; C3-C4-C5-C6 -106°; C4-C5-C6-C7 -3° | 2.5
3: C2-C3-C4-C5 59°; C3-C4-C5-C6 104°; C4-C5-C6-C7 125° | 3.7
4: C2-C3-C4-C5 -55°; C3-C4-C5-C6 123°; C4-C5-C6-C7 133° | 5.0

**C#CC/C(CC(=C)C)=N\C**

1: C2-C3-C4-C5 -90°; C3-C4-C5-C6 -70°; C4-C5-C6-C7 112° | 0.0
2: C2-C3-C4-C5 102°; C3-C4-C5-C6 -61°; C4-C5-C6-C7 114° | 0.2
3: C2-C3-C4-C5 103°; C3-C4-C5-C6 -61°; C4-C5-C6-C7 115° | 0.3
4: C2-C3-C4-C5 -91°; C3-C4-C5-C6 -73°; C4-C5-C6-C7 -16° | 3.5
5: C2-C3-C4-C5 -91°; C3-C4-C5-C6 170°; C4-C5-C6-C7 114° | 5.9